Vibrations of COC(C)(Cc1ccc(N)cc1)OC, C11H17NO2 (computed, isolated molecules, harmonic)

Frequencies (harmonic, cm-1): 34, 57, 70, 100, 125, 165, 181, 203, 211, 254, 263, 276, 321, 330, 364, 387, 408, 413, 418, 499, 538, 559, 625, 650, 654, 723, 760, 805, 829, 837, 859, 872, 936, 944, 957, 974, 1036, 1078, 1101, 1106, 1127, 1144, 1166, 1183, 1186, 1200, 1205, 1226, 1238, 1258, 1302, 1308, 1345, 1353, 1362, 1417, 1466, 1471, 1474, 1480, 1489, 1498, 1508, 1511, 1522, 1527, 1559, 1633, 1657, 1675, 3026, 3026, 3050, 3058, 3094, 3095, 3105, 3138, 3139, 3141, 3151, 3162, 3168, 3180, 3199, 3566, 3667
Zero-point energy: 167.8 kcal/mol
Entropy at 298.15 K (vibrations below 60 cm^-1 counted as 60): 502.7 J/(mol K)
Rotational constants (GHz): 1.595, 0.352, 0.329